Geometry and vibrations of O=S(=O)(c1onc2c1SCCCC2)[C@@H]1CC[C@@H](/C=N/O)CS1, C13H18N2O4S3 (calculated, isolated molecules, Å, at the energy minimum)

Vibrational wavenumbers, cm⁻¹: 18, 29, 40, 52, 73, 82, 109, 117, 123, 156, 177, 188, 196, 215, 226, 250, 281, 293, 301, 317, 346, 351, 363, 394, 406, 407, 420, 442, 450, 478, 495, 504, 545, 566, 653, 666, 686, 702, 718, 736, 780, 809, 823, 834, 853, 858, 887, 936, 943, 955, 962, 974, 989, 992, 1016, 1048, 1066, 1071, 1084, 1116, 1129, 1138, 1155, 1156, 1158, 1204, 1212, 1227, 1243, 1256, 1268, 1284, 1286, 1289, 1303, 1334, 1335, 1354, 1366, 1388, 1390, 1400, 1404, 1412, 1433, 1441, 1463, 1468, 1474, 1485, 1486, 1494, 1496, 1511, 1598, 1700, 3015, 3026, 3032, 3033, 3040, 3040, 3044, 3048, 3051, 3073, 3085, 3100, 3102, 3105, 3107, 3108, 3108, 3843
Zero-point energy: 821.0 kJ/mol
Entropy at 298.15 K (vibrations below 60 cm^-1 counted as 60): 636.1 J/(mol K)
Rotational constants (GHz): 0.397, 0.124, 0.117

40
C13H18N2O4S3
O -0.9765 -2.3157 2.6497
S -0.2188 -2.0815 1.4630
O 0.4204 -3.1461 0.7617
C -1.2903 -1.2744 0.3150
O -2.3539 -0.6396 0.8392
N -3.0912 -0.0898 -0.2044
C -2.4510 -0.3836 -1.3067
C -1.2737 -1.1529 -1.0421
S -0.1129 -1.6984 -2.2171
C -1.2201 -2.6154 -3.3267
C -2.1131 -1.7825 -4.2374
C -3.3056 -1.0969 -3.5756
C -2.9629 0.0600 -2.6319
C 0.9998 -0.8303 1.8565
C 0.3354 0.4249 2.4102
C 1.3531 1.4773 2.8354
C 2.2091 1.9540 1.6697
C 3.1461 3.0616 2.0416
N 3.2525 3.4452 3.2500
O 4.1964 4.4748 3.3590
C 3.0276 0.8016 1.0872
S 2.0217 -0.5310 0.3920
H -0.5282 -3.2036 -3.9302
H -1.7999 -3.3133 -2.7221
H -1.5008 -1.0366 -4.7491
H -2.4997 -2.4549 -5.0076
H -3.9395 -0.6969 -4.3682
H -3.9079 -1.8342 -3.0392
H -2.2087 0.6975 -3.1001
H -3.8479 0.6686 -2.4518
H 1.5959 -1.3301 2.6276
H -0.2817 0.1370 3.2618
H -0.3264 0.8435 1.6489
H 0.8282 2.3250 3.2737
H 2.0027 1.0790 3.6185
H 1.5536 2.3261 0.8746
H 3.7532 3.5260 1.2661
H 4.1780 4.6769 4.2968
H 3.6867 0.3911 1.8548
H 3.6503 1.1374 0.2575